Electron affinities of radicals, calculated (gas phase, 298.15 K, from a machine-learned potential, ±0.5 kcal/mol):

| radical | anion | electron affinity (kcal/mol) |
| --- | --- | --- |
| [CH2]S(=O)(=O)C1CCC([SiH3])CC1 | [CH2-]S(=O)(=O)C1CCC([SiH3])CC1 | 53.7 |
| CS(=O)(=O)[C]1CCC([SiH3])CC1 | CS(=O)(=O)[C-]1CCC([SiH3])CC1 | 44.9 |
| [CH2]S(=O)(=O)COC(=O)CS(C)(=O)=O | [CH2-]S(=O)(=O)COC(=O)CS(C)(=O)=O | 66.3 |
| CS(=O)(=O)[CH]OC(=O)CS(C)(=O)=O | CS(=O)(=O)[CH-]OC(=O)CS(C)(=O)=O | 60.8 |
| CS(=O)(=O)[CH]C(=O)OCS(C)(=O)=O | CS(=O)(=O)[CH-]C(=O)OCS(C)(=O)=O | 86.5 |
| [CH2]S(=O)(=O)CC(=O)OCS(C)(=O)=O | [CH2-]S(=O)(=O)CC(=O)OCS(C)(=O)=O | 66.4 |
| O=[N+]([O-])C[N]S(=O)(=O)CBr | O=[N+]([O-])C[N-]S(=O)(=O)CBr | 98.9 |
| O=[N+]([O-])CNS(=O)(=O)[CH]Br | O=[N+]([O-])CNS(=O)(=O)[CH-]Br | 64.2 |
| CC(C)C1[CH]C(=O)N(N)C1 | CC(C)C1[CH-]C(=O)N(N)C1 | 39.4 |
| CC(C)C1CC(=O)N([NH])C1 | CC(C)C1CC(=O)N([NH-])C1 | 21.7 |
| COc1ccc([N]C(C)=O)nn1 | COc1ccc([N-]C(C)=O)nn1 | 70.3 |
| [CH2]C(=O)Nc1ccc(OC)nn1 | [CH2-]C(=O)Nc1ccc(OC)nn1 | 49.7 |